Isomers (calculated, gas phase, 298.15 K):

C5H10FP (±0.17 kcal/mol)

isomer: ΔH relative to the lowest isomer listed (kcal/mol)
- CP(C)[C@@H]1C[C@@H]1F: 1.1
- CP(C)[C@@H]1C[C@H]1F: 0.0

C15H27ClN2OS (±0.9 kcal/mol)

- C[C@@H]1CN[C@@H]2NC[C@@H](S)C[C@H]2[C@H]1O[C@@H](Cl)C1CCCC1: 0.0
- CC(C)(C)[C@@H]1N(CC#N)[C@@H](CO)CC[C@@]1(S)C(C)(C)Cl: 28.9

C15H24N2OS (±0.8 kcal/mol)

- CS[C@@H]1CCC[C@H]([C@@H](O)[C@@H]2CCc3[nH]ncc3C2)C1: 15.2
- C#C[C@@H]1CC[C@@]2(C(=O)CN)SCC[C@@H](N(C)C)C[C@@H]12: 65.0
- CC(C)(C)[C@@H]1CCCCC[C@H]1C(=O)Nc1ccsn1: 0.0

C10H19NO2 (±0.2 kcal/mol)

- CO[C@@H]1C[C@H]2OCCC[C@@H]2CN1C: 0.0
- CO[C@@H]1C[C@@H]2OCCC[C@H]2CN1C: 1.3
- CO[C@@H]1C[C@@H]2OCCC[C@@H]2CN1C: 4.4
- CO[C@@H]1C[C@H]2OCCC[C@H]2CN1C: 3.1

C3H6FNO (±0.3 kcal/mol)

- O/N=C/CCF: 55.7
- C/C(CF)=N\O: 52.5
- C[C@@H](F)C(N)=O: 0.0

C9H10N2O2 (±0.2 kcal/mol)

- NC(=O)c1ccccc1C/C=N\O: 0.0
- NC(=O)c1ccccc1C/C=N/O: 0.0